Calculated bond strengths (gas phase, 298.15 K, ±2 kJ/mol)

**CC#CCC(=O)C(O)[N+](=O)[O-]**

| bond | radicals formed | bond dissociation enthalpy (kJ/mol) |
| --- | --- | --- |
| C-C | [CH3] + [C]#CCC(=O)C(O)[N+](=O)[O-] | 532.4 |
| C-C | [C]#CC + [CH2]C(=O)C(O)[N+](=O)[O-] | 486.6 |
| C-C | [CH2]C#CC + O=[C]C(O)[N+](=O)[O-] | 319.9 |
| C-C | CC#CC[C]=O + O=[N+]([O-])[CH]O | 293.8 |
| C-O | CC#CCC(=O)[CH][N+](=O)[O-] + [OH] | 394.5 |
| C-H | [CH2]C#CCC(=O)C(O)[N+](=O)[O-] + [H] | 384.0 |
| C-H | CC#C[CH]C(=O)C(O)[N+](=O)[O-] + [H] | 344.4 |
| C-H | CC#CCC(=O)[C](O)[N+](=O)[O-] + [H] | 363.1 |
| O-H | CC#CCC(=O)C([O])[N+](=O)[O-] + [H] | 448.5 |
| C-N | CC#CCC(=O)[CH]O + O=[N+][O-] | 168.3 |

**CNc1nscc1Cl**

| bond | radicals formed | bond dissociation enthalpy (kJ/mol) |
| --- | --- | --- |
| C-N | [CH3] + [NH]c1nscc1Cl | 323.3 |
| C-N | C[NH] + Clc1[c]nsc1 | 445.1 |
| C-Cl | CNc1[c]csn1 + [Cl] | 414.6 |
| C-H | [CH2]Nc1nscc1Cl + [H] | 386.9 |
| N-H | C[N]c1nscc1Cl + [H] | 387.3 |
| C-H | CNc1ns[c]c1Cl + [H] | 492.5 |

**O=[N+]([O-])c1cc(F)n[nH]1**

| bond | radicals formed | bond dissociation enthalpy (kJ/mol) |
| --- | --- | --- |
| C-F | O=[N+]([O-])c1c[c]n[nH]1 + [F] | 540.6 |
| C-H | O=[N+]([O-])c1[c]c(F)n[nH]1 + [H] | 519.6 |
| N-H | O=[N+]([O-])C1=CC(F)=N[N]1 + [H] | 456.1 |
| C-N | O=[N+][O-] + Fc1c[c][nH]n1 | 313.6 |

**CS(=O)(=O)c1cc(N)[nH]n1**

| bond | radicals formed | bond dissociation enthalpy (kJ/mol) |
| --- | --- | --- |
| C-S | [CH3] + Nc1cc([S](=O)=O)n[nH]1 | 305.5 |
| C-S | C[S](=O)=O + Nc1c[c]n[nH]1 | 355.1 |
| C-N | CS(=O)(=O)c1c[c][nH]n1 + [NH2] | 461.0 |
| C-H | [CH2]S(=O)(=O)c1cc(N)[nH]n1 + [H] | 438.6 |
| C-H | CS(=O)(=O)c1[c]c(N)[nH]n1 + [H] | 514.6 |
| N-H | CS(=O)(=O)c1cc([NH])[nH]n1 + [H] | 361.1 |
| N-H | CS(=O)(=O)C1=N[N]C(N)=C1 + [H] | 381.3 |

**COC(CC(N)=O)=NCc1ccc([N+](=O)[O-])cc1**

| bond | radicals formed | bond dissociation enthalpy (kJ/mol) |
| --- | --- | --- |
| C-O | [CH3] + NC(=O)CC([O])=NCc1ccc([N+](=O)[O-])cc1 | 312.2 |
| C-O | C[O] + NC(=O)C[C]=NCc1ccc([N+](=O)[O-])cc1 | 407.5 |
| C-C | CO[C]=NCc1ccc([N+](=O)[O-])cc1 + [CH2]C(N)=O | 388.2 |
| C-C | [CH2]C(=NCc1ccc([N+](=O)[O-])cc1)OC + N[C]=O | 341.3 |
| C-N | COC(C[C]=O)=NCc1ccc([N+](=O)[O-])cc1 + [NH2] | 424.7 |
| C-N | COC(=[N])CC(N)=O + [CH2]c1ccc([N+](=O)[O-])cc1 | 289.8 |
| C-C | [CH2]N=C(CC(N)=O)OC + O=[N+]([O-])c1cc[c]cc1 | 393.1 |
| C-H | [CH2]OC(CC(N)=O)=NCc1ccc([N+](=O)[O-])cc1 + [H] | 420.0 |
| C-H | COC([CH]C(N)=O)=NCc1ccc([N+](=O)[O-])cc1 + [H] | 391.1 |
| N-H | COC(CC([NH])=O)=NCc1ccc([N+](=O)[O-])cc1 + [H] | 479.6 |
| C-H | COC(CC(N)=O)=N[CH]c1ccc([N+](=O)[O-])cc1 + [H] | 325.7 |
| C-H | COC(CC(N)=O)=NCc1[c]cc([N+](=O)[O-])cc1 + [H] | 475.7 |
| C-H | COC(CC(N)=O)=NCc1c[c]c([N+](=O)[O-])cc1 + [H] | 482.0 |
| C-N | COC(CC(N)=O)=NCc1cc[c]cc1 + O=[N+][O-] | 311.4 |

**N#CC(CO)C(=O)NCC1CC1**

| bond | radicals formed | bond dissociation enthalpy (kJ/mol) |
| --- | --- | --- |
| C-C | [C]#N + O=C([CH]CO)NCC1CC1 | 481.3 |
| C-C | N#C[CH]C(=O)NCC1CC1 + [CH2]O | 333.9 |
| C-O | [CH2]C(C#N)C(=O)NCC1CC1 + [OH] | 409.5 |
| C-C | N#C[CH]CO + O=[C]NCC1CC1 | 347.0 |
| C-N | N#CC([C]=O)CO + [NH]CC1CC1 | 432.7 |
| C-N | N#CC(CO)C([NH])=O + [CH2]C1CC1 | 411.7 |
| C-C | [CH2]NC(=O)C(C#N)CO + [CH]1CC1 | 391.7 |
| C-H | N#C[C](CO)C(=O)NCC1CC1 + [H] | 374.0 |
| C-H | N#CC([CH]O)C(=O)NCC1CC1 + [H] | 395.7 |
| O-H | N#CC(C[O])C(=O)NCC1CC1 + [H] | 462.6 |
| N-H | N#CC(CO)C(=O)[N]CC1CC1 + [H] | 462.5 |
| C-H | N#CC(CO)C(=O)N[CH]C1CC1 + [H] | 399.2 |
| C-H | N#CC(CO)C(=O)NC[C]1CC1 + [H] | 448.0 |
| C-H | N#CC(CO)C(=O)NCC1[CH]C1 + [H] | 456.4 |

**N#Cc1ccc(O)nn1**

| bond | radicals formed | bond dissociation enthalpy (kJ/mol) |
| --- | --- | --- |
| C-C | [C]#N + Oc1cc[c]nn1 | 531.3 |
| C-O | N#Cc1cc[c]nn1 + [OH] | 490.9 |
| C-H | N#Cc1[c]cc(O)nn1 + [H] | 474.8 |
| C-H | N#Cc1c[c]c(O)nn1 + [H] | 476.6 |
| O-H | N#Cc1ccc([O])nn1 + [H] | 424.1 |

**C(=Cc1ccco1)OCc1ccco1**

| bond | radicals formed | bond dissociation enthalpy (kJ/mol) |
| --- | --- | --- |
| C-C | [CH]=COCc1ccco1 + [c]1ccco1 | 534.0 |
| C-O | [CH]=Cc1ccco1 + [O]Cc1ccco1 | 426.4 |
| C-O | [O]C=Cc1ccco1 + [CH2]c1ccco1 | 151.5 |
| C-C | [CH2]OC=Cc1ccco1 + [c]1ccco1 | 453.1 |
| C-H | [C](=Cc1ccco1)OCc1ccco1 + [H] | 454.0 |
| C-H | [C](=COCc1ccco1)c1ccco1 + [H] | 430.6 |
| C-H | [c]1ccoc1C=COCc1ccco1 + [H] | 504.2 |
| C-H | [c]1coc(C=COCc2ccco2)c1 + [H] | 500.2 |
| C-H | [c]1ccc(C=COCc2ccco2)o1 + [H] | 500.7 |
| C-H | [CH](OC=Cc1ccco1)c1ccco1 + [H] | 354.2 |
| C-H | [c]1ccoc1COC=Cc1ccco1 + [H] | 501.6 |
| C-H | [c]1coc(COC=Cc2ccco2)c1 + [H] | 502.4 |
| C-H | [c]1ccc(COC=Cc2ccco2)o1 + [H] | 501.3 |